Conformers (computed, gas phase, atoms numbered as in the SMILES, hydrogens last, ±0.1 kcal/mol)

**NCCNC(=O)NCC=O**

conformer: shape, energy above the lowest (kcal/mol)
1: H11-N1-C2-C3 -78°; N1-C2-C3-N4 63°; C2-C3-N4-C5 -94°; C3-N4-C5-O6 -168°; N4-C5-N7-C8 163°; hydrogen bond N7-H···N1 2.08 Å, 0.00
2: H11-N1-C2-C3 -72°; N1-C2-C3-N4 -56°; C2-C3-N4-C5 -176°; C3-N4-C5-O6 12°; N4-C5-N7-C8 -168°, 2.87
3: H11-N1-C2-C3 57°; N1-C2-C3-N4 177°; C2-C3-N4-C5 -86°; C3-N4-C5-O6 8°; N4-C5-N7-C8 -170°, 3.36
4: H11-N1-C2-C3 -72°; N1-C2-C3-N4 178°; C2-C3-N4-C5 -80°; C3-N4-C5-O6 175°; N4-C5-N7-C8 171°, 4.27
5: H11-N1-C2-C3 75°; N1-C2-C3-N4 -179°; C2-C3-N4-C5 -79°; C3-N4-C5-O6 176°; N4-C5-N7-C8 167°, 4.48

**CC(=O)Oc1cccc(NC(=O)CC2CC2)c1**

1: C1-C2-O4-C5 -178°; C2-O4-C5-C6 -63°; C8-C9-N10-C11 179°; C9-N10-C11-O12 1°; N10-C11-C13-C14 -24°, 0.00
2: C1-C2-O4-C5 -179°; C2-O4-C5-C6 -87°; C8-C9-N10-C11 -178°; C9-N10-C11-O12 1°; N10-C11-C13-C14 -24°, 0.08
3: C1-C2-O4-C5 180°; C2-O4-C5-C6 78°; C8-C9-N10-C11 179°; C9-N10-C11-O12 -1°; N10-C11-C13-C14 -114°, 1.38
4: C1-C2-O4-C5 -179°; C2-O4-C5-C6 132°; C8-C9-N10-C11 0°; C9-N10-C11-O12 2°; N10-C11-C13-C14 104°, 1.43

**Cc1ccc(/C=C\N(C)CP(C)C)cc1**

1: C4-C5-C6-C7 -151°; C6-C7-N8-C9 -177°; C7-N8-C10-P11 63°; N8-C10-P11-C12 161°, 0.00
2: C4-C5-C6-C7 -151°; C6-C7-N8-C9 -178°; C7-N8-C10-P11 63°; N8-C10-P11-C12 -100°, 0.00
3: C4-C5-C6-C7 141°; C6-C7-N8-C9 -16°; C7-N8-C10-P11 -88°; N8-C10-P11-C12 78°, 0.10
4: C4-C5-C6-C7 -37°; C6-C7-N8-C9 -30°; C7-N8-C10-P11 -99°; N8-C10-P11-C12 -49°, 0.21
5: C4-C5-C6-C7 -23°; C6-C7-N8-C9 -52°; C7-N8-C10-P11 -105°; N8-C10-P11-C12 -50°, 0.44